# Computed proton affinities (isolated molecules, 298.15 K, machine-learned potential, ±1.9 kJ/mol)

## OCc1cncnn1

ion formed,atom,proton affinity (kJ/mol)
OCc1cncn[nH+]1,N,891.7
OCc1cnc[nH+]n1,N,883.7
OCc1c[nH+]cnn1,N,849.9

## OCc1cnncc1CNO

ion formed,atom,proton affinity (kJ/mol)
OCc1c[nH+]ncc1CNO,N,945.4
OCc1cn[nH+]cc1CNO,N,944.4
OCc1cnncc1C[NH2+]O,N,885.6

## OCc1cnncn1

ion formed,atom,proton affinity (kJ/mol)
OCc1cn[nH+]cn1,N,890.7
OCc1c[nH+]ncn1,N,881.6
OCc1cnnc[nH+]1,N,861.8

## OCc1conn1

ion formed,atom,proton affinity (kJ/mol)
OCc1con[nH+]1,N,827.0
OCc1co[nH+]n1,N,789.8
[OH2+]Cc1conn1,O,756.7

## OCc1n[nH]nc1S

ion formed,atom,proton affinity (kJ/mol)
OCc1[nH+][nH]nc1S,N,855.4
OCc1n[nH][nH+]c1S,N,851.1
[OH2+]Cc1n[nH]nc1S,O,784.4
OCc1n[nH]nc1[SH2+],S,783.0

## OCc1nc(F)ns1

ion formed,atom,proton affinity (kJ/mol)
OCc1[nH+]c(F)ns1,N,847.8
OCc1nc(F)[nH+]s1,N,842.3

## OCc1nc(NO)c[nH]1

ion formed,atom,proton affinity (kJ/mol)
OCc1[nH]cc(NO)[nH+]1,N,955.4
OCc1nc([NH2+]O)c[nH]1,N,898.4

## OCc1nc[nH]n1

ion formed,atom,proton affinity (kJ/mol)
OCc1n[nH]c[nH+]1,N,915.5
OCc1nc[nH][nH+]1,N,878.0
[OH2+]Cc1nc[nH]n1,O,800.3